Electron affinities of radicals, computed (gas phase, 298.15 K, ±0.6 kcal/mol)

radical,anion,electron affinity (kcal/mol)
C=CCC([NH])(C#N)CCc1ccccc1,C=CCC([NH-])(C#N)CCc1ccccc1,44.9
CP(C)(=O)[CH]C(=O)OCCl,CP(C)(=O)[CH-]C(=O)OCCl,73.2
[S]C1C=CCCC1Oc1ccccc1,[S-]C1C=CCCC1Oc1ccccc1,58.0